A molecule relaxed and distorted, computed positions (bohr). Atoms in the order of the SMILES, hydrogens last

**C=C[C@@H](CCl)S/C=C/c1ccccc1**

Relaxed:
27
positions
C -0.266 -4.205 4.821
C -1.726 -2.249 5.437
C -3.967 -1.440 3.935
C -6.327 -1.133 5.542
Cl -7.283 -4.084 6.849
S -3.446 1.686 2.535
C -0.860 1.046 0.591
C -0.557 2.196 -1.646
C 1.663 1.970 -3.283
C 1.525 2.917 -5.747
C 3.562 2.718 -7.390
C 5.786 1.568 -6.594
C 5.956 0.636 -4.140
C 3.924 0.840 -2.498
H -0.676 -5.349 3.178
H 1.351 -4.721 5.955
H -1.299 -1.111 7.087
H -4.342 -2.772 2.410
H -7.895 -0.431 4.420
H -5.980 0.145 7.115
H 0.539 -0.232 1.364
H -2.065 3.399 -2.342
H -0.203 3.813 -6.371
H 3.416 3.465 -9.286
H 7.378 1.417 -7.864
H 7.690 -0.238 -3.498
H 4.107 0.146 -0.586

0.0984 hartree higher:
27
positions
C -0.274 -4.193 4.803
C -1.675 -2.240 5.474
C -3.932 -1.411 3.902
C -6.312 -1.141 5.656
Cl -7.322 -4.143 6.780
S -3.432 1.736 2.613
C -0.872 1.050 0.640
C -0.674 2.135 -1.680
C 1.568 2.030 -3.223
C 1.596 2.932 -5.639
C 3.760 2.806 -7.476
C 5.730 1.487 -6.537
C 5.959 0.763 -4.106
C 3.890 0.811 -2.294
H -0.595 -5.343 3.126
H 1.240 -4.783 6.029
H -1.392 -1.046 6.958
H -4.294 -2.780 2.398
H -7.898 -0.383 4.386
H -5.985 0.108 7.076
H 0.571 -0.365 1.474
H -1.934 3.451 -2.343
H -0.201 3.778 -6.370
H 3.308 3.597 -9.214
H 7.420 1.460 -7.747
H 7.728 -0.233 -3.573
H 3.854 0.360 -0.697